Conformers, computed (gas phase, atoms numbered as in the SMILES, hydrogens last, machine-learned potential, ±0.1 kcal/mol):

O=S(=O)(Cc1ccnnc1C(F)(F)F)[C@@H]1CCC[C@H]2OCC[C@@H]12:

conformer  shape                                                                                                                                       relative energy (kcal/mol)
1          O1-S2-C4-C5 49°; S2-C4-C5-C6 -62°; N9-C10-C11-F12 -122°; O1-S2-C15-C16 163°; S2 on C15 equatorial; O20 on C19 axial; C22 on C23 equatorial  0.00
2          O1-S2-C4-C5 -43°; S2-C4-C5-C6 62°; N9-C10-C11-F12 120°; O1-S2-C15-C16 41°; S2 on C15 equatorial; O20 on C19 axial; C22 on C23 equatorial    0.53
3          O1-S2-C4-C5 48°; S2-C4-C5-C6 70°; N9-C10-C11-F12 -125°; O1-S2-C15-C16 175°; S2 on C15 equatorial; O20 on C19 axial; C22 on C23 equatorial   1.37
4          O1-S2-C4-C5 173°; S2-C4-C5-C6 23°; N9-C10-C11-F12 130°; O1-S2-C15-C16 74°; S2 on C15 equatorial; O20 on C19 axial; C22 on C23 equatorial    2.83
5          O1-S2-C4-C5 -69°; S2-C4-C5-C6 87°; N9-C10-C11-F12 174°; O1-S2-C15-C16 -174°; S2 on C15 equatorial; O20 on C19 axial; C22 on C23 equatorial  3.00

O=S(=O)(Cc1nnno1)N[C@@H]1CCC[C@H]2CCC[C@@H]21:

conformer  shape                                                                                                                                          relative energy (kcal/mol)
1          O1-S2-C4-C5 -177°; S2-C4-C5-N6 -71°; O1-S2-N10-C11 -40°; S2-N10-C11-C12 -115°; N10 on C11 axial; C16 on C15 equatorial; C18 on C19 equatorial  0.00
2          O1-S2-C4-C5 45°; S2-C4-C5-N6 62°; O1-S2-N10-C11 157°; S2-N10-C11-C12 -111°; N10 on C11 axial; C16 on C15 equatorial; C18 on C19 equatorial     0.69
3          O1-S2-C4-C5 49°; S2-C4-C5-N6 88°; O1-S2-N10-C11 -9°; S2-N10-C11-C12 -141°; N10 on C11 axial; C16 on C15 equatorial; C18 on C19 equatorial      0.78
4          O1-S2-C4-C5 -44°; S2-C4-C5-N6 -84°; O1-S2-N10-C11 11°; S2-N10-C11-C12 -79°; N10 on C11 axial; C16 on C15 equatorial; C18 on C19 equatorial     1.20
5          O1-S2-C4-C5 -45°; S2-C4-C5-N6 113°; O1-S2-N10-C11 3°; S2-N10-C11-C12 -77°; N10 on C11 axial; C16 on C15 equatorial; C18 on C19 equatorial      1.70